Calculated bonds broken and formed (gas phase, 298.15 K, bond dissociation enthalpies in kJ/mol, from a machine-learned potential, ±2 kJ/mol)

CC(=O)CC(C)CN + N → CN + CC(=O)CCCN; broken C-C in CC(=O)CC(C)CN 377.2, N-H in N 448.6; formed C-N in CN 352.4, C-H in CC(=O)CCCN 420.4; ΔH 825.8 - 772.8 = 53.0 kJ/mol

C#CCC(=O)SC + O → C#CCC(=O)SCO + [H][H]; broken C-H in C#CCC(=O)SC 405.7, O-H in O 496.4; formed C-O in C#CCC(=O)SCO 378.4, H-H in [H][H] 435.4; ΔH 902.1 - 813.8 = 88.3 kJ/mol